Conformers, computed (gas phase, atoms numbered as in the SMILES, hydrogens last, ±0.1 kcal/mol)

C=C[C@H](O/C=C\C=O)C(C)=O:

| conformer | shape | relative energy (kcal/mol) |
| --- | --- | --- |
| 1 | C1-C2-C3-O4 5°; C2-C3-O4-C5 79°; C3-O4-C5-C6 -174°; C5-C6-C7-O8 180°; C2-C3-C9-C10 101° | 0.00 |
| 2 | C1-C2-C3-O4 -132°; C2-C3-O4-C5 67°; C3-O4-C5-C6 180°; C5-C6-C7-O8 180°; C2-C3-C9-C10 91° | 1.22 |
| 3 | C1-C2-C3-O4 -139°; C2-C3-O4-C5 168°; C3-O4-C5-C6 167°; C5-C6-C7-O8 -180°; C2-C3-C9-C10 82° | 1.40 |
| 4 | C1-C2-C3-O4 6°; C2-C3-O4-C5 78°; C3-O4-C5-C6 -177°; C5-C6-C7-O8 -1°; C2-C3-C9-C10 102° | 1.47 |
| 5 | C1-C2-C3-O4 -118°; C2-C3-O4-C5 71°; C3-O4-C5-C6 -178°; C5-C6-C7-O8 -179°; C2-C3-C9-C10 153° | 1.64 |

CS(=O)(=O)c1cccc(/C=C/c2ccncc2)c1:

| conformer | shape | relative energy (kcal/mol) |
| --- | --- | --- |
| 1 | C1-S2-C5-C6 -87°; C8-C9-C10-C11 -169°; C10-C11-C12-C13 12° | 0.00 |
| 2 | C1-S2-C5-C6 -88°; C8-C9-C10-C11 177°; C10-C11-C12-C13 177° | 0.05 |
| 3 | C1-S2-C5-C6 87°; C8-C9-C10-C11 -15°; C10-C11-C12-C13 -13° | 0.22 |
| 4 | C1-S2-C5-C6 -93°; C8-C9-C10-C11 -16°; C10-C11-C12-C13 -15° | 0.35 |

CS(=O)(=O)c1cccc(/C=C\c2ccncc2)c1:

| conformer | shape | relative energy (kcal/mol) |
| --- | --- | --- |
| 1 | C1-S2-C5-C6 101°; C8-C9-C10-C11 -139°; C10-C11-C12-C13 48° | 0.00 |
| 2 | C1-S2-C5-C6 89°; C8-C9-C10-C11 -39°; C10-C11-C12-C13 -42° | 0.91 |
| 3 | C1-S2-C5-C6 89°; C8-C9-C10-C11 38°; C10-C11-C12-C13 -140° | 0.93 |
| 4 | C1-S2-C5-C6 88°; C8-C9-C10-C11 44°; C10-C11-C12-C13 -144° | 0.94 |
| 5 | C1-S2-C5-C6 -87°; C8-C9-C10-C11 -142°; C10-C11-C12-C13 -144° | 1.25 |

CC(C)CNS(=O)(=O)c1cccc(N(C)C)c1:

| conformer | shape | relative energy (kcal/mol) |
| --- | --- | --- |
| 1 | C1-C2-C4-N5 172°; C2-C4-N5-S6 162°; C4-N5-S6-O7 -54°; N5-S6-C9-C10 84°; C12-C13-N14-C15 18° | 0.00 |
| 2 | C1-C2-C4-N5 177°; C2-C4-N5-S6 -161°; C4-N5-S6-O7 -175°; N5-S6-C9-C10 -82°; C12-C13-N14-C15 165° | 0.19 |
| 3 | C1-C2-C4-N5 178°; C2-C4-N5-S6 -164°; C4-N5-S6-O7 -174°; N5-S6-C9-C10 93°; C12-C13-N14-C15 18° | 0.22 |
| 4 | C1-C2-C4-N5 63°; C2-C4-N5-S6 -150°; C4-N5-S6-O7 -34°; N5-S6-C9-C10 70°; C12-C13-N14-C15 17° | 0.94 |
| 5 | C1-C2-C4-N5 -61°; C2-C4-N5-S6 -149°; C4-N5-S6-O7 -166°; N5-S6-C9-C10 -106°; C12-C13-N14-C15 164° | 1.21 |

CC(C)NC(=S)NF:

| conformer | shape | relative energy (kcal/mol) |
| --- | --- | --- |
| 1 | C1-C2-N4-C5 -85°; C2-N4-C5-S6 -1°; N4-C5-N7-F8 26° | 0.00 |
| 2 | C1-C2-N4-C5 -64°; C2-N4-C5-S6 -1°; N4-C5-N7-F8 26° | 3.13 |
| 3 | C1-C2-N4-C5 -112°; C2-N4-C5-S6 -162°; N4-C5-N7-F8 47° | 4.39 |
| 4 | C1-C2-N4-C5 -154°; C2-N4-C5-S6 1°; N4-C5-N7-F8 179° | 8.15 |

C#C[C@H]1[C@H](NN)[C@@H](S)[C@]1(F)COCOC(F)(F)F:

| conformer | shape | relative energy (kcal/mol) |
| --- | --- | --- |
| 1 | C3-C4-N5-N6 -173°; C4-N5-N6-H23 28°; C4-C7-S8-H26 56°; C7-C9-C11-O12 -55°; C9-C11-O12-C13 -178° | 0.00 |
| 2 | C3-C4-N5-N6 77°; C4-N5-N6-H23 31°; C4-C7-S8-H26 -111°; C7-C9-C11-O12 -52°; C9-C11-O12-C13 -174° | 0.05 |
| 3 | C3-C4-N5-N6 -174°; C4-N5-N6-H23 27°; C4-C7-S8-H26 58°; C7-C9-C11-O12 -164°; C9-C11-O12-C13 180° | 0.77 |
| 4 | C3-C4-N5-N6 -174°; C4-N5-N6-H23 -88°; C4-C7-S8-H26 -157°; C7-C9-C11-O12 -55°; C9-C11-O12-C13 178° | 1.82 |
| 5 | C3-C4-N5-N6 79°; C4-N5-N6-H23 86°; C4-C7-S8-H26 61°; C7-C9-C11-O12 -53°; C9-C11-O12-C13 175° | 2.84 |